**Enthalpies of homolysis (computed, isolated molecules, 298.15 K, from a machine-learned potential, ±0.5 kcal/mol)**

**CC(=O)Oc1ccc(C(N)=O)o1**

| bond | radicals formed | enthalpy of homolysis (kcal/mol) |
| --- | --- | --- |
| C-H | CC(=O)Oc1[c]cc(C(N)=O)o1 + [H] | 121.2 |
| C-H | CC(=O)Oc1c[c]c(C(N)=O)o1 + [H] | 121.2 |
| N-H | CC(=O)Oc1ccc(C([NH])=O)o1 + [H] | 112.5 |
| C-C | CC(=O)Oc1cc[c]o1 + N[C]=O | 111.1 |
| C-O | CC([O])=O + NC(=O)c1cc[c]o1 | 106.2 |
| C-N | CC(=O)Oc1ccc([C]=O)o1 + [NH2] | 99.8 |
| C-H | [CH2]C(=O)Oc1ccc(C(N)=O)o1 + [H] | 98.1 |
| C-C | [CH3] + NC(=O)c1ccc(O[C]=O)o1 | 95.7 |
| C-O | C[C]=O + NC(=O)c1ccc([O])o1 | 54.6 |

**O=CCNC(=O)CS**

| bond | radicals formed | enthalpy of homolysis (kcal/mol) |
| --- | --- | --- |
| N-H | O=CC[N]C(=O)CS + [H] | 111.4 |
| C-N | [NH]CC=O + O=[C]CS | 98.5 |
| C-N | [CH2]C=O + [NH]C(=O)CS | 90.9 |
| C-H | O=[C]CNC(=O)CS + [H] | 90.6 |
| S-H | O=CCNC(=O)C[S] + [H] | 87.0 |
| C-H | O=CCNC(=O)[CH]S + [H] | 85.3 |
| C-C | O=[C]NCC=O + [CH2]S | 82.3 |
| C-H | O=C[CH]NC(=O)CS + [H] | 80.4 |
| C-C | [CH]=O + [CH2]NC(=O)CS | 77.1 |
| C-S | [CH2]C(=O)NCC=O + [SH] | 70.9 |

**Cc1ccc(CSSCc2ccc(N)cc2)cc1**

| bond | radicals formed | enthalpy of homolysis (kcal/mol) |
| --- | --- | --- |
| C-H | Cc1ccc(CSSCc2c[c]c(N)cc2)cc1 + [H] | 113.2 |
| C-H | Cc1ccc(CSSCc2[c]cc(N)cc2)cc1 + [H] | 112.9 |
| C-H | Cc1c[c]c(CSSCc2ccc(N)cc2)cc1 + [H] | 112.9 |
| C-H | Cc1[c]cc(CSSCc2ccc(N)cc2)cc1 + [H] | 112.5 |
| C-N | Cc1ccc(CSSCc2cc[c]cc2)cc1 + [NH2] | 104.3 |
| C-C | [CH3] + Nc1ccc(CSSCc2cc[c]cc2)cc1 | 103.4 |
| C-C | [CH2]SSCc1ccc(C)cc1 + Nc1cc[c]cc1 | 100.4 |
| C-C | Cc1cc[c]cc1 + [CH2]SSCc1ccc(N)cc1 | 99.7 |
| N-H | Cc1ccc(CSSCc2ccc([NH])cc2)cc1 + [H] | 90.4 |
| C-H | [CH2]c1ccc(CSSCc2ccc(N)cc2)cc1 + [H] | 89.3 |
| C-H | Cc1ccc(CSS[CH]c2ccc(N)cc2)cc1 + [H] | 85.8 |
| C-H | Cc1ccc([CH]SSCc2ccc(N)cc2)cc1 + [H] | 84.5 |
| S-S | Cc1ccc(C[S])cc1 + Nc1ccc(C[S])cc1 | 69.8 |
| C-S | [CH2]c1ccc(C)cc1 + Nc1ccc(CS[S])cc1 | 49.5 |
| C-S | Cc1ccc(CS[S])cc1 + [CH2]c1ccc(N)cc1 | 49.2 |

**CS(=O)CCc1ccco1**

| bond | radicals formed | enthalpy of homolysis (kcal/mol) |
| --- | --- | --- |
| C-H | CS(=O)CCc1[c]cco1 + [H] | 120.5 |
| C-H | CS(=O)CCc1c[c]co1 + [H] | 119.9 |
| C-H | CS(=O)CCc1cc[c]o1 + [H] | 119.7 |
| C-C | [CH2]CS(C)=O + [c]1ccco1 | 111.2 |
| C-H | [CH2]S(=O)CCc1ccco1 + [H] | 101.2 |
| C-H | CS(=O)[CH]Cc1ccco1 + [H] | 98.9 |
| C-H | CS(=O)C[CH]c1ccco1 + [H] | 83.3 |
| C-C | [CH2]S(C)=O + [CH2]c1ccco1 | 75.2 |
| C-S | C[S]=O + [CH2]Cc1ccco1 | 55.5 |
| C-S | [CH3] + O=[S]CCc1ccco1 | 54.5 |

**CCCC(Cl)C1CC1**

| bond | radicals formed | enthalpy of homolysis (kcal/mol) |
| --- | --- | --- |
| C-H | CCCC(Cl)C1[CH]C1 + [H] | 109.3 |
| C-H | CCCC(Cl)[C]1CC1 + [H] | 105.9 |
| C-H | [CH2]CCC(Cl)C1CC1 + [H] | 101.2 |
| C-H | CC[CH]C(Cl)C1CC1 + [H] | 99.3 |
| C-H | C[CH]CC(Cl)C1CC1 + [H] | 98.9 |
| C-C | CCC[CH]Cl + [CH]1CC1 | 97.7 |
| C-H | CCC[C](Cl)C1CC1 + [H] | 95.1 |
| C-C | [CH3] + [CH2]CC(Cl)C1CC1 | 89.7 |
| C-C | [CH2]C + [CH2]C(Cl)C1CC1 | 89.0 |
| C-C | [CH2]CC + Cl[CH]C1CC1 | 86.4 |
| C-Cl | CCC[CH]C1CC1 + [Cl] | 84.2 |

**C=Cc1cccc(NC[N+](=O)[O-])c1**

| bond | radicals formed | enthalpy of homolysis (kcal/mol) |
| --- | --- | --- |
| C-C | [CH]=C + O=[N+]([O-])CNc1c[c]ccc1 | 116.3 |
| C-H | C=Cc1cc[c]c(NC[N+](=O)[O-])c1 + [H] | 113.8 |
| C-H | C=Cc1[c]ccc(NC[N+](=O)[O-])c1 + [H] | 113.6 |
| C-H | C=Cc1c[c]cc(NC[N+](=O)[O-])c1 + [H] | 112.9 |
| C-H | C=Cc1[c]c(NC[N+](=O)[O-])ccc1 + [H] | 112.1 |
| C-H | [CH]=Cc1cccc(NC[N+](=O)[O-])c1 + [H] | 112.0 |
| C-H | C=[C]c1cccc(NC[N+](=O)[O-])c1 + [H] | 103.4 |
| C-N | C=Cc1c[c]ccc1 + [NH]C[N+](=O)[O-] | 101.9 |
| N-H | C=Cc1cccc([N]C[N+](=O)[O-])c1 + [H] | 93.6 |
| C-H | C=Cc1cccc(N[CH][N+](=O)[O-])c1 + [H] | 83.0 |
| C-N | C=Cc1cccc([NH])c1 + [CH2][N+](=O)[O-] | 76.2 |
| C-N | [CH2]Nc1cccc(C=C)c1 + O=[N+][O-] | 55.0 |

**CSc1ncccc1N(C)C**

| bond | radicals formed | enthalpy of homolysis (kcal/mol) |
| --- | --- | --- |
| C-H | CSc1nc[c]cc1N(C)C + [H] | 113.2 |
| C-H | CSc1ncc[c]c1N(C)C + [H] | 111.8 |
| C-H | CSc1n[c]ccc1N(C)C + [H] | 108.2 |
| C-H | [CH2]Sc1ncccc1N(C)C + [H] | 94.6 |
| C-N | CSc1[c]cccn1 + C[N]C | 94.5 |
| C-H | [CH2]N(C)c1cccnc1SC + [H] | 91.9 |
| C-S | C[S] + CN(C)c1[c]nccc1 | 80.9 |
| C-S | [CH3] + CN(C)c1cccnc1[S] | 72.3 |
| C-N | C[N]c1cccnc1SC + [CH3] | 67.3 |

**CC(=O)NC(C)(C)CN**

| bond | radicals formed | enthalpy of homolysis (kcal/mol) |
| --- | --- | --- |
| N-H | CC(=O)[N]C(C)(C)CN + [H] | 108.6 |
| C-H | [CH2]C(C)(CN)NC(C)=O + [H] | 103.3 |
| N-H | CC(=O)NC(C)(C)C[NH] + [H] | 100.2 |
| C-H | [CH2]C(=O)NC(C)(C)CN + [H] | 98.3 |
| C-N | CC([NH])=O + C[C](C)CN | 96.7 |
| C-N | C[C]=O + CC(C)([NH])CN | 96.6 |
| C-H | CC(=O)NC(C)(C)[CH]N + [H] | 95.2 |
| C-N | [CH2]C(C)(C)NC(C)=O + [NH2] | 89.3 |
| C-C | [CH3] + CC(C)(CN)N[C]=O | 87.1 |
| C-C | C[C](CN)NC(C)=O + [CH3] | 83.6 |
| C-C | C[C](C)NC(C)=O + [CH2]N | 79.4 |